## Dissociation curves (calculated, gas phase, molecules kept rigid in the shapes that they have in contact, zero with the same shapes far apart, ±0.1 kcal/mol)

### CC[C@@H]1C=C1Cl and toluene (Cc1ccccc1), Cl···C

{"distance_angstrom": 3.32, "energy_kcal_per_mol": -2.9}
{"distance_angstrom": 3.52, "energy_kcal_per_mol": -4.4}
{"distance_angstrom": 3.72, "energy_kcal_per_mol": -4.7}
{"distance_angstrom": 3.92, "energy_kcal_per_mol": -4.5}
{"distance_angstrom": 4.12, "energy_kcal_per_mol": -4.1}
{"distance_angstrom": 4.42, "energy_kcal_per_mol": -3.3}
{"distance_angstrom": 4.72, "energy_kcal_per_mol": -2.6}
{"distance_angstrom": 5.22, "energy_kcal_per_mol": -1.7}
{"distance_angstrom": 5.72, "energy_kcal_per_mol": -1.1}
{"distance_angstrom": 6.72, "energy_kcal_per_mol": -0.5}
{"distance_angstrom": 7.72, "energy_kcal_per_mol": -0.2}
{"distance_angstrom": 9.72, "energy_kcal_per_mol": -0.1}

### C=CC(C)=N and formaldehyde (C=O), N···C

{"distance_angstrom": 2.78, "energy_kcal_per_mol": -1.4}
{"distance_angstrom": 2.98, "energy_kcal_per_mol": -3.8}
{"distance_angstrom": 3.18, "energy_kcal_per_mol": -4.3}
{"distance_angstrom": 3.38, "energy_kcal_per_mol": -4.0}
{"distance_angstrom": 3.58, "energy_kcal_per_mol": -3.5}
{"distance_angstrom": 3.88, "energy_kcal_per_mol": -2.7}
{"distance_angstrom": 4.18, "energy_kcal_per_mol": -2.0}
{"distance_angstrom": 4.68, "energy_kcal_per_mol": -1.2}
{"distance_angstrom": 5.18, "energy_kcal_per_mol": -0.8}
{"distance_angstrom": 6.18, "energy_kcal_per_mol": -0.4}
{"distance_angstrom": 7.18, "energy_kcal_per_mol": -0.2}
{"distance_angstrom": 9.18, "energy_kcal_per_mol": -0.1}